## Calculated geometry (gas phase, Å, at the energy minimum)

43
C15H21FN4O2
C -3.7640 -1.5345 0.5342
O 0.3352 0.7232 -1.8683
H -4.5281 0.5314 1.8189
H -1.5300 1.1432 1.8255
H -2.8531 2.3106 1.7778
H 1.2119 -0.2686 0.9769
C -3.4832 -0.0970 0.0356
H -1.4269 -2.9539 1.0500
C -0.8244 -1.9937 -0.7684
H -2.0168 1.2539 -0.6965
H -3.4812 -2.7426 -1.1955
N 4.2395 1.9860 -1.3347
N 1.3435 0.2161 0.1057
H -1.0673 -2.0055 -1.8342
H 3.4722 -0.3315 1.5540
C -3.1967 -2.7721 -0.1388
C 5.1241 1.5687 -0.4488
H -0.8992 -0.5805 0.8325
H -4.8534 -1.6530 0.5933
C -2.1951 0.1761 -0.7266
H -3.7008 -3.6443 0.2858
C 6.7101 2.8937 -1.5569
C 0.2843 0.2042 -0.7698
H -4.3055 0.3393 -0.5303
N -3.1970 -1.1441 1.8511
H 2.2546 1.8836 -1.9085
C 2.6332 0.7029 -0.1420
H 6.1760 2.6789 -2.4769
H -2.6158 1.3026 3.2037
C -0.9283 -0.5473 -0.2582
H -1.4614 -3.9881 -0.3672
O 6.4143 1.9673 -0.5623
F 6.3487 4.1492 -1.1452
C 2.9831 1.5538 -1.1870
H 0.2155 -2.3217 -0.6838
H -3.6861 -1.5175 2.6562
N 4.9139 0.7591 0.5839
C -3.4983 0.2754 1.5402
C 3.6664 0.3351 0.7199
C -2.5646 1.3142 2.1145
C -1.6949 -2.9838 -0.0080
H 7.7886 2.8714 -1.6699
H -2.3434 -0.0604 -1.7820

Structure: C[C@@H]1N[C@@H]2CCC[C@@H](C(=O)Nc3cnc(OCF)nc3)C[C@H]12